Vibrations of CC(C)(C)c1cccc2c1CS[C@H]1CCO[C@@]21[Si](C)(C)C, C18H28OSSi (computed, gas phase, harmonic)

Harmonic vibrations (cm^-1): 33, 41, 47, 81, 96, 123, 129, 144, 155, 159, 175, 178, 191, 195, 202, 209, 217, 223, 246, 250, 263, 297, 316, 335, 339, 355, 369, 376, 392, 419, 436, 452, 517, 543, 543, 592, 608, 622, 639, 678, 684, 699, 701, 737, 743, 762, 767, 785, 788, 810, 819, 859, 865, 866, 873, 902, 908, 931, 944, 948, 951, 965, 974, 994, 996, 1006, 1046, 1054, 1062, 1088, 1098, 1118, 1159, 1180, 1199, 1223, 1225, 1229, 1240, 1242, 1251, 1280, 1282, 1284, 1286, 1290, 1299, 1308, 1321, 1338, 1380, 1400, 1403, 1434, 1456, 1460, 1462, 1462, 1468, 1470, 1472, 1480, 1489, 1490, 1494, 1501, 1503, 1513, 1516, 1519, 1532, 1623, 1630, 3014, 3021, 3028, 3029, 3032, 3034, 3038, 3052, 3059, 3064, 3100, 3102, 3102, 3106, 3108, 3110, 3111, 3113, 3116, 3119, 3123, 3126, 3137, 3151, 3183, 3208, 3216, 3230
Zero-point energy: 263.8 kcal/mol
Entropy at 298.15 K (vibrations below 60 cm^-1 counted as 60): 653.6 J/(mol K)
Rotational constants (GHz): 0.429, 0.206, 0.189